# Conformers (computed, gas phase, atoms numbered as in the SMILES, hydrogens last, ±0.1 kcal/mol)

## O=C1N[C@@H](c2cccs2)[C@H]1CO

conformer: shape | ΔE (kcal/mol)
1: N3-C4-C5-C6 -162°; C4-C10-C11-O12 -74°; C10-C11-O12-H21 72° | 0.00
2: N3-C4-C5-C6 16°; C4-C10-C11-O12 167°; C10-C11-O12-H21 -53° | 0.26
3: N3-C4-C5-C6 17°; C4-C10-C11-O12 -78°; C10-C11-O12-H21 72° | 0.27
4: N3-C4-C5-C6 3°; C4-C10-C11-O12 59°; C10-C11-O12-H21 -68° | 1.23

## CC(C)(C)C[C@@H](C=O)CN

1: C1-C2-C5-C6 174°; C2-C5-C6-C7 135°; C5-C6-C7-O8 123°; C5-C6-C9-N10 170°; C6-C9-N10-H26 74° | 0.00
2: C1-C2-C5-C6 -67°; C2-C5-C6-C7 134°; C5-C6-C7-O8 130°; C5-C6-C9-N10 -60°; C6-C9-N10-H26 167° | 0.24
3: C1-C2-C5-C6 -53°; C2-C5-C6-C7 83°; C5-C6-C7-O8 41°; C5-C6-C9-N10 -179°; C6-C9-N10-H26 169° | 1.16
4: C1-C2-C5-C6 79°; C2-C5-C6-C7 168°; C5-C6-C7-O8 124°; C5-C6-C9-N10 -52°; C6-C9-N10-H26 169° | 1.17
5: C1-C2-C5-C6 -54°; C2-C5-C6-C7 92°; C5-C6-C7-O8 12°; C5-C6-C9-N10 74°; C6-C9-N10-H26 177° | 1.32

## CO[C@H]1CC[C@@H](C(F)(F)F)CC1

1: C1-O2-C3-C4 169°; C5-C6-C7-F8 -58°; O2 on C3 axial; C7 on C6 equatorial | 0.00
2: C1-O2-C3-C4 165°; C5-C6-C7-F8 63°; O2 on C3 equatorial; C7 on C6 axial | 2.46
3: C1-O2-C3-C4 -59°; C5-C6-C7-F8 -57°; O2 on C3 equatorial; C7 on C6 axial | 4.26
4: C1-O2-C3-C4 65°; C5-C6-C7-F8 57° | 5.36
5: C1-O2-C3-C4 80°; C5-C6-C7-F8 -53° | 5.40

## N#CONc1nn(C(=O)c2cc[nH]c2)cc1CN

1: C2-O3-N4-C5 88°; O3-N4-C5-N6 -42°; N6-N7-C8-O9 177°; N7-C8-C10-C11 177°; C15-C16-C17-N18 138°; hydrogen bond N4-H···N18 2.18 Å | 0.00
2: C2-O3-N4-C5 -87°; O3-N4-C5-N6 79°; N6-N7-C8-O9 171°; N7-C8-C10-C11 176°; C15-C16-C17-N18 143°; hydrogen bond N4-H···N18 2.20 Å | 0.52
3: C2-O3-N4-C5 -93°; O3-N4-C5-N6 39°; N6-N7-C8-O9 -176°; N7-C8-C10-C11 5°; C15-C16-C17-N18 -137°; hydrogen bond N4-H···N18 2.18 Å | 2.21
4: C2-O3-N4-C5 -123°; O3-N4-C5-N6 -108°; N6-N7-C8-O9 176°; N7-C8-C10-C11 179°; C15-C16-C17-N18 8° | 3.69

## C#CC[C@@H](O)/C=C/P(C)C

1: C2-C3-C4-O5 -59°; C3-C4-O5-H15 55°; C3-C4-C6-C7 -126°; C6-C7-P8-C9 -126° | 0.00
2: C2-C3-C4-O5 174°; C3-C4-O5-H15 178°; C3-C4-C6-C7 -112°; C6-C7-P8-C9 131° | 0.77
3: C2-C3-C4-O5 -59°; C3-C4-O5-H15 61°; C3-C4-C6-C7 7°; C6-C7-P8-C9 128° | 0.89
4: C2-C3-C4-O5 57°; C3-C4-O5-H15 -51°; C3-C4-C6-C7 114°; C6-C7-P8-C9 -173° | 1.85

## CC(=O)[C@@H](C#N)Cc1cccs1

1: C1-C2-C4-C5 -17°; C2-C4-C7-C8 -61°; C4-C7-C8-C9 -79° | 0.00
2: C1-C2-C4-C5 -16°; C2-C4-C7-C8 -55°; C4-C7-C8-C9 94° | 0.16
3: C1-C2-C4-C5 43°; C2-C4-C7-C8 173°; C4-C7-C8-C9 94° | 0.79
4: C1-C2-C4-C5 77°; C2-C4-C7-C8 71°; C4-C7-C8-C9 -94° | 0.81